A distorted molecule: calculated positions (nm) and forces (kJ/mol/nm, ±9); atoms in the order of the SMILES, hydrogens last

O=CN(CO)CCCO:

Energy above the relaxed shape: 354.5 kJ/mol

Positions:
O1 0.1362 0.2467 -0.0434
C2 0.0586 0.1741 -0.1143
N3 -0.0427 0.0905 -0.0699
C4 -0.1359 0.0120 -0.1514
O5 -0.0937 -0.1231 -0.1627
C6 -0.0637 0.0740 0.0748
C7 0.0714 0.0128 0.1495
C8 0.1013 -0.1289 0.0772
O9 -0.0096 -0.2077 0.0806
H10 0.0459 0.1764 -0.2311
H11 -0.1140 0.0702 -0.2611
H12 -0.2198 0.0309 -0.1151
H13 -0.0797 -0.1652 -0.0801
H14 -0.0592 0.1836 0.1073
H15 -0.1373 0.0267 0.0907
H16 0.0493 -0.0007 0.2525
H17 0.1546 0.0768 0.1460
H18 0.1406 -0.0987 -0.0129
H19 0.1680 -0.1776 0.1486
H20 0.0066 -0.2969 0.0786

Forces:
O1 -2531 -2680 -2233
C2 -192 1252 -8
N3 767 -134 1238
C4 10264 477 -5730
O5 -1063 1485 -2109
C6 13144 8443 -1248
C7 -3071 -2160 -2311
C8 1121 2149 5002
O9 -3249 2233 -695
H10 913 264 1704
H11 -1277 -2029 2450
H12 -7454 898 2654
H13 -34 -286 1636
H14 -842 -1502 279
H15 -9654 -6015 2320
H16 -466 -356 851
H17 871 864 -651
H18 818 -291 -2366
H19 979 223 -719
H20 954 -2837 -64